# Geometry and vibrations, calculated (isolated molecules, Å, at the energy minimum)

## C#CCC(=O)CC(=O)N(C)C, C8H11NO2

22
C#CCC(=O)CC(=O)N(C)C
C 0.7767 2.7594 0.6405
C -0.3326 2.4981 0.2476
C -1.6747 2.1528 -0.2085
C -2.1971 0.8266 0.3347
O -3.3803 0.6621 0.5046
C -1.1874 -0.2513 0.6631
C -0.3458 -0.5874 -0.5577
O -0.7057 -0.2273 -1.6701
N 0.7770 -1.3195 -0.3489
C 1.6690 -1.5710 -1.4636
C 1.2773 -1.6698 0.9634
H 1.7527 3.0115 0.9734
H -2.3924 2.9242 0.0633
H -1.6713 2.0500 -1.2947
H -0.5605 0.1088 1.4794
H -1.7312 -1.1328 1.0006
H 1.9337 -2.6274 -1.4932
H 2.5832 -0.9826 -1.3618
H 1.1641 -1.2919 -2.3810
H 0.4642 -1.8326 1.6628
H 1.8378 -2.5992 0.8829
H 1.9434 -0.9007 1.3632

Harmonic vibrations (cm^-1): 20, 45, 70, 86, 108, 120, 164, 186, 206, 261, 319, 368, 383, 444, 468, 516, 537, 608, 637, 640, 660, 796, 814, 938, 967, 984, 998, 1088, 1130, 1158, 1175, 1181, 1216, 1263, 1308, 1313, 1333, 1437, 1442, 1449, 1451, 1482, 1507, 1510, 1514, 1550, 1716, 1784, 2176, 3021, 3029, 3062, 3065, 3094, 3102, 3121, 3123, 3157, 3177, 3462
Zero-point energy: 4.832 eV
Entropy at 298.15 K (vibrations below 60 cm^-1 counted as 60): 469.4 J/(mol K)
Rotational constants (GHz): 1.544, 0.788, 0.674

## C#CCC(=O)CC(=O)NC(C)=O, C8H9NO3

21
C#CCC(=O)CC(=O)NC(C)=O
C -2.4566 -3.5954 -0.1469
C -1.5441 -2.9065 -0.5226
C -0.4360 -2.0766 -0.9695
C 0.2260 -1.2859 0.1444
O -0.2184 -1.1993 1.2600
C 1.5333 -0.6158 -0.2489
C 1.8778 0.5074 0.6887
O 2.8355 0.4862 1.4237
N 1.0425 1.6263 0.7015
C -0.1036 1.8727 -0.0327
C -0.7850 3.1634 0.3331
O -0.5186 1.1211 -0.8886
H -3.2630 -4.1977 0.1897
H -0.7740 -1.3383 -1.7007
H 0.3245 -2.6835 -1.4664
H 2.3358 -1.3497 -0.1707
H 1.4698 -0.2605 -1.2754
H 1.3100 2.3026 1.3995
H -1.6303 3.3138 -0.3283
H -0.0933 4.0001 0.2454
H -1.1325 3.1156 1.3646

Harmonic vibrations (cm^-1): 33, 49, 76, 86, 93, 117, 132, 179, 230, 281, 315, 352, 393, 423, 452, 537, 566, 604, 648, 653, 658, 677, 757, 820, 856, 928, 959, 987, 1012, 1023, 1065, 1090, 1169, 1242, 1257, 1308, 1342, 1376, 1402, 1447, 1455, 1473, 1493, 1514, 1773, 1793, 1798, 2189, 3042, 3054, 3072, 3083, 3127, 3134, 3180, 3466, 3604
Zero-point energy: 4.330 eV
Entropy at 298.15 K (vibrations below 60 cm^-1 counted as 60): 476.8 J/(mol K)
Rotational constants (GHz): 1.434, 0.613, 0.488

## C#CCC(=O)CC(=O)OC(C)=O, C8H8O4

20
C#CCC(=O)CC(=O)OC(C)=O
C -1.1569 -0.4371 -3.8670
C -1.4141 -0.3182 -2.6964
C -1.6971 -0.1517 -1.2748
C -0.6325 0.6362 -0.5304
O -0.9294 1.4295 0.3303
C 0.8050 0.3558 -0.9104
C 1.8165 0.7638 0.1283
O 2.8051 1.3808 -0.1199
O 1.5872 0.4420 1.4566
C 0.6961 -0.5145 1.8607
C 0.3667 -0.3223 3.3033
O 0.2661 -1.3747 1.1430
H -0.9409 -0.5467 -4.9008
H -1.7339 -1.1319 -0.7904
H -2.6539 0.3403 -1.1149
H 1.0422 0.9199 -1.8123
H 0.9230 -0.7012 -1.1425
H -0.2384 0.5795 3.3906
H 1.2760 -0.1701 3.8787
H -0.1868 -1.1794 3.6682

Harmonic vibrations (cm^-1): 29, 40, 56, 84, 101, 121, 125, 182, 239, 294, 320, 352, 405, 437, 508, 534, 572, 588, 652, 656, 668, 685, 819, 833, 884, 964, 986, 1005, 1036, 1072, 1138, 1170, 1216, 1247, 1271, 1310, 1376, 1409, 1432, 1457, 1478, 1485, 1781, 1817, 1843, 2182, 3040, 3065, 3079, 3120, 3132, 3144, 3187, 3462
Zero-point energy: 3.973 eV
Entropy at 298.15 K (vibrations below 60 cm^-1 counted as 60): 475.0 J/(mol K)
Rotational constants (GHz): 1.501, 0.640, 0.533

## C#CCC(=O)CC(=O)[N+](=O)[O-], C6H5NO4

16
C#CCC(=O)CC(=O)[N+](=O)[O-]
C 1.1051 -2.3567 2.0189
C 1.1483 -1.8656 0.9199
C 1.1572 -1.2532 -0.4042
C -0.1297 -0.5172 -0.7216
O -0.6407 -0.5575 -1.8126
C -0.7584 0.3051 0.3943
C -1.4545 1.4915 -0.1913
O -2.5847 1.8179 -0.1359
N -0.4684 2.4233 -0.9695
O 0.7178 2.1220 -0.8999
O -0.9477 3.3640 -1.5555
H 1.0843 -2.8008 2.9832
H 1.3254 -1.9902 -1.1862
H 1.9565 -0.5090 -0.4625
H -1.5037 -0.2985 0.9093
H -0.0068 0.6248 1.1135

Harmonic vibrations (cm^-1): 28, 50, 54, 83, 121, 141, 290, 297, 319, 381, 423, 433, 487, 521, 584, 655, 666, 674, 746, 809, 844, 890, 976, 992, 1088, 1161, 1205, 1241, 1308, 1349, 1360, 1440, 1456, 1632, 1784, 1909, 2182, 3042, 3084, 3124, 3143, 3460
Zero-point energy: 2.879 eV
Entropy at 298.15 K (vibrations below 60 cm^-1 counted as 60): 441.3 J/(mol K)
Rotational constants (GHz): 2.219, 0.654, 0.619

## C#CCC(=O)CC(=O)c1ccc(Cl)cc1, C12H9ClO2

24
C#CCC(=O)CC(=O)c1ccc(Cl)cc1
C -2.9627 0.0415 -1.5922
C -2.6122 -1.0903 -1.3725
C -2.1504 -2.4483 -1.1092
C -0.6405 -2.6355 -1.2154
O -0.1812 -3.7209 -1.4743
C 0.2473 -1.4341 -0.9827
C 0.0599 -0.8571 0.4077
O -0.5949 -1.4498 1.2410
C 0.7189 0.4397 0.7276
C 0.4952 1.0012 1.9866
C 1.0837 2.2050 2.3360
C 1.9079 2.8462 1.4161
Cl 2.6474 4.3463 1.8457
C 2.1491 2.3043 0.1612
C 1.5482 1.0991 -0.1791
H -3.2908 1.0339 -1.7792
H -2.4162 -2.7317 -0.0890
H -2.6154 -3.1613 -1.7877
H 1.2843 -1.7443 -1.1125
H 0.0180 -0.6680 -1.7253
H -0.1468 0.4776 2.6798
H 0.9157 2.6480 3.3060
H 2.7963 2.8193 -0.5325
H 1.7393 0.6791 -1.1560

Harmonic vibrations (cm^-1): 14, 33, 52, 76, 84, 112, 159, 186, 246, 255, 315, 322, 355, 413, 420, 462, 468, 511, 535, 542, 603, 637, 646, 665, 720, 728, 793, 804, 836, 853, 936, 962, 978, 989, 1000, 1018, 1036, 1120, 1124, 1163, 1196, 1212, 1236, 1272, 1311, 1316, 1329, 1360, 1431, 1443, 1445, 1528, 1616, 1641, 1738, 1782, 2178, 3057, 3059, 3115, 3117, 3200, 3207, 3217, 3220, 3461
Zero-point energy: 4.765 eV
Entropy at 298.15 K (vibrations below 60 cm^-1 counted as 60): 504.3 J/(mol K)
Rotational constants (GHz): 1.343, 0.225, 0.219

## C#CCC(=O)CC(=O)c1ccco1, C10H8O3

21
C#CCC(=O)CC(=O)c1ccco1
C 2.0905 -1.4631 1.5100
C 1.5699 -0.5402 2.0839
C 0.9288 0.5934 2.7407
C 0.5827 1.7487 1.8064
O 0.5288 2.8770 2.2309
C 0.3105 1.4279 0.3547
C -0.7921 0.4017 0.2009
O -1.5581 0.1331 1.1060
C -0.9290 -0.2438 -1.1042
C -1.8177 -1.1698 -1.5627
C -1.4632 -1.4230 -2.9171
C -0.3887 -0.6317 -3.1786
O -0.0461 0.0936 -2.0901
H 2.5499 -2.2862 1.0216
H -0.0166 0.2688 3.1799
H 1.5512 0.9932 3.5387
H 1.2203 1.0544 -0.1170
H 0.0176 2.3447 -0.1568
H -2.6164 -1.6019 -0.9873
H -1.9377 -2.0978 -3.6064
H 0.2153 -0.4791 -4.0537

Harmonic vibrations (cm^-1): 15, 43, 64, 80, 121, 157, 182, 195, 310, 320, 359, 455, 488, 504, 522, 576, 609, 644, 664, 668, 767, 771, 787, 854, 898, 906, 917, 933, 965, 988, 1028, 1045, 1112, 1166, 1187, 1211, 1251, 1264, 1281, 1309, 1367, 1424, 1438, 1446, 1514, 1618, 1733, 1782, 2178, 3059, 3065, 3119, 3120, 3264, 3277, 3291, 3462
Zero-point energy: 4.201 eV
Entropy at 298.15 K (vibrations below 60 cm^-1 counted as 60): 463.0 J/(mol K)
Rotational constants (GHz): 1.503, 0.495, 0.454